# Calculated bonds broken and formed (isolated molecules, 298.15 K, bond dissociation enthalpies in kcal/mol, ±0.6 kcal/mol)

O=S(=O)(NCF)c1cccc(O)c1 + hydrogen fluoride, F -> fluorine, FF + CNS(=O)(=O)c1cccc(O)c1
Broken: F-C in O=S(=O)(NCF)c1cccc(O)c1 111.9, F-H in hydrogen fluoride, F 136.3
Formed: F-F in fluorine, FF 38.3, C-H in CNS(=O)(=O)c1cccc(O)c1 96.0
ΔH = 248.2 - 134.3 = 113.9 kcal/mol